Bonds broken and formed, calculated (isolated molecules, 298.15 K, bond dissociation enthalpies in kJ/mol, ±2 kJ/mol)

CC(C)(C)C(N)C(=O)NCC1CC1 + water, O -> hydroxylamine, NO + CC(C)(C)CC(=O)NCC1CC1: ΔH 174 kJ/mol
  broken: N-C in CC(C)(C)C(N)C(=O)NCC1CC1 344, O-H in water, O 496
  formed: N-O in hydroxylamine, NO 266, C-H in CC(C)(C)CC(=O)NCC1CC1 400

CC(C)(C)C(N)C(=O)NCCN + hydrogen sulfide, S -> CC(C)(C)C(N)S + NCCNC=O: ΔH 37 kJ/mol
  broken: C-C in CC(C)(C)C(N)C(=O)NCCN 339, S-H in hydrogen sulfide, S 380
  formed: C-S in CC(C)(C)C(N)S 288, C-H in NCCNC=O 394

CC(C)(C)C(N)C(=O)NCN + water, O -> methanol, CO + CC(C)C(N)C(=O)NCN: ΔH 65 kJ/mol
  broken: C-C in CC(C)(C)C(N)C(=O)NCN 356, O-H in water, O 496
  formed: C-O in methanol, CO 384, C-H in CC(C)C(N)C(=O)NCN 403

CC(C)(C)C(N)C(=O)NCc1ccc(F)cc1 + hydrogen chloride, Cl -> Fc1ccc(CCl)cc1 + CC(C)(C)C(N)C(N)=O: ΔH 18 kJ/mol
  broken: C-N in CC(C)(C)C(N)C(=O)NCc1ccc(F)cc1 359, Cl-H in hydrogen chloride, Cl 431
  formed: C-Cl in Fc1ccc(CCl)cc1 300, N-H in CC(C)(C)C(N)C(N)=O 472